Geometry (calculated, isolated molecules, Å, at the energy minimum)

C=C(C)/C=C/C=C\c1ccco1, C11H12O

24
C11H12O
C -0.023 2.986 -0.366
O -1.370 -1.170 1.087
H -0.931 2.527 -0.759
C 0.753 0.138 -0.529
C 1.984 3.376 -1.772
H -3.059 -0.693 2.180
H 2.001 -1.488 -1.175
H 1.785 4.439 -1.772
H 0.047 2.712 0.687
C 1.113 -1.259 -0.598
C -2.439 -1.509 1.856
C 1.184 2.515 -1.122
C -1.364 -3.386 1.352
H -1.069 -4.417 1.276
H -0.127 0.412 0.034
C 0.475 -2.308 -0.032
C -0.714 -2.329 0.781
H 0.890 -3.294 -0.193
C -2.486 -2.849 2.051
H -3.226 -3.383 2.619
C 1.483 1.091 -1.146
H -0.123 4.066 -0.436
H 2.853 3.029 -2.315
H 2.365 0.794 -1.706

Rotational constants (GHz): 2.344, 0.408, 0.348

C=C(C)/C=C\C=C/c1ccco1, C11H12O

24
C11H12O
C 0.166 -4.133 -2.093
C -0.330 -3.909 -0.851
H 0.493 4.280 1.075
C 0.382 3.248 0.749
O -0.225 -2.596 -0.520
C -0.359 2.458 1.789
C -0.612 1.026 1.652
H 1.068 -2.643 -3.518
C 0.614 -2.866 -2.569
H 0.635 1.391 -0.836
H -1.345 2.524 3.661
H 1.094 -0.194 -2.454
H 1.375 2.836 0.573
C -0.809 3.071 2.898
C 0.608 -0.541 -1.551
H -0.626 -0.877 0.848
C 0.355 -1.958 -1.579
H -1.128 0.605 2.508
C -0.320 0.143 0.667
H -0.773 -4.545 -0.107
H -0.152 3.249 -0.202
C 0.335 0.383 -0.600
H -0.650 4.128 3.059
H 0.206 -5.080 -2.600

Rotational constants (GHz): 3.213, 0.364, 0.328

O=[N+]([O-])N1CCN(O)CC1, C4H9N3O3

19
C4H9N3O3
C -0.460 -1.199 -0.797
H 0.612 1.853 -0.062
C 0.122 1.187 0.655
H -0.992 -1.772 -0.028
N 0.903 -0.036 0.825
H -1.790 0.229 0.932
N -1.151 0.054 -1.070
O -2.494 -0.308 -1.432
N 2.136 0.163 1.436
H 1.460 -1.824 -0.077
O 2.252 1.151 2.142
C 0.956 -0.903 -0.349
C -1.263 0.813 0.168
H -1.829 1.719 -0.033
H -0.432 -1.784 -1.713
H 0.055 1.692 1.612
O 2.988 -0.690 1.255
H 1.517 -0.418 -1.154
H -2.589 0.074 -2.308

Rotational constants (GHz): 3.511, 0.817, 0.685

C[C@H](CO)c1cccs1, C7H10OS

19
C7H10OS
H -1.228 1.548 0.457
O -1.417 1.277 1.360
C 1.628 0.944 -2.343
C -0.245 -0.093 -1.454
H -0.941 -1.974 2.106
H 0.564 1.437 1.945
C 0.370 0.485 -2.601
H -0.485 0.371 2.892
H -0.100 0.550 -3.570
S 2.068 0.674 -0.710
C 0.556 -0.068 -0.343
H -1.234 -0.523 -1.455
C -0.793 -1.628 1.083
H -1.752 -1.274 0.712
H 1.162 -0.861 1.526
H 2.319 1.414 -3.021
H -0.470 -2.471 0.475
C 0.239 -0.506 1.059
C -0.239 0.696 1.882

Rotational constants (GHz): 2.421, 0.976, 0.925

CO[C@](O)(C(N)=O)[C@H]1C[C@H](CO)c2nonc21, C9H13N3O5

30
C9H13N3O5
O -1.202 0.450 -0.919
C 2.868 -1.914 -0.615
C 0.557 -1.533 0.450
H -0.323 -0.394 2.114
N 2.695 1.269 -0.426
C -0.144 -0.272 1.047
C -2.361 1.044 1.141
N -1.860 2.279 1.267
O 2.277 2.332 0.362
H -0.172 -2.228 0.047
C 0.878 0.781 0.745
H -1.967 1.011 -2.696
H -2.394 2.945 1.798
C 1.832 0.333 -0.192
H -0.916 2.508 1.004
H 1.088 -2.037 1.260
O 3.795 -1.470 -1.581
H 2.630 -2.946 -0.869
N 1.142 2.003 1.086
C -2.345 0.679 -1.735
C 1.597 -1.079 -0.612
H 1.160 -1.087 -1.611
O -3.460 0.709 1.559
H -2.920 -0.237 -1.859
H -3.085 -0.951 0.787
H 3.306 -1.907 0.389
H 4.046 -0.566 -1.368
O -2.239 -1.176 0.361
H -2.981 1.457 -1.309
C -1.502 -0.003 0.375

Rotational constants (GHz): 0.833, 0.350, 0.294

CO[C@](O)(C(N)=O)[C@@H]1C[C@@H](CO)c2nonc21, C9H13N3O5

30
C9H13N3O5
O -0.060 0.046 3.538
H -2.215 -2.009 -2.635
C -0.270 0.338 1.453
H -3.289 0.066 -0.770
O 0.227 -1.613 -0.685
H 2.318 2.647 2.313
O -1.927 -2.523 0.408
C 1.970 0.598 0.599
C 0.917 1.101 -0.430
H -0.126 -2.407 -0.247
N 1.242 0.170 3.063
H -1.266 1.305 -0.201
H -0.479 -2.048 -3.024
C -2.062 -1.434 -0.122
C 1.100 0.336 1.786
N -0.987 0.159 2.517
H -1.571 -0.966 -3.920
H 0.902 2.190 -0.388
H 3.575 1.859 -0.066
O -1.125 -0.327 -2.062
C -0.486 0.572 -0.007
H -4.053 -1.175 0.176
H 1.161 0.796 -1.445
H 2.407 -0.342 0.258
H 3.831 1.150 1.530
C -0.838 -0.724 -0.747
C 3.085 1.600 0.871
N -3.225 -0.770 -0.220
C -1.357 -1.411 -2.954
O 2.600 2.816 1.411

Rotational constants (GHz): 0.802, 0.372, 0.294